Conformers of C=C(/C=C\CO)c1cccs1, calculated (isolated molecules, atoms numbered as in the SMILES, hydrogens last, ±0.1 kcal/mol):

conformer,shape,energy above the lowest (kcal/mol)
1,C1-C2-C3-C4 -48°; C3-C4-C5-O6 -135°; C4-C5-O6-H18 62°; C1-C2-C7-C8 161°,0.00
2,C1-C2-C3-C4 -144°; C3-C4-C5-O6 -122°; C4-C5-O6-H18 69°; C1-C2-C7-C8 40°,0.53
3,C1-C2-C3-C4 151°; C3-C4-C5-O6 -133°; C4-C5-O6-H18 63°; C1-C2-C7-C8 -43°,1.44
4,C1-C2-C3-C4 60°; C3-C4-C5-O6 -113°; C4-C5-O6-H18 57°; C1-C2-C7-C8 25°,1.61